Conformers of CC[C@]1([C@H](O)S(C)(=O)=O)CC[C@H](NS(=O)(=O)c2ccccc2)C1 (computed, gas phase, atoms numbered as in the SMILES, hydrogens last, machine-learned potential, ±0.4 kJ/mol)

conformer	shape	ΔE (kJ/mol)
1	C1-C2-C3-C4 -52°; C2-C3-C4-O5 -49°; C3-C4-O5-H30 -70°; C3-C4-S6-C7 -168°; C11-C12-N13-S14 172°	0.0
2	C1-C2-C3-C4 56°; C2-C3-C4-O5 173°; C3-C4-O5-H30 -178°; C3-C4-S6-C7 54°; C11-C12-N13-S14 150°; hydrogen bond O5-H···O8 2.20 Å	2.3
3	C1-C2-C3-C4 -61°; C2-C3-C4-O5 -60°; C3-C4-O5-H30 -169°; C3-C4-S6-C7 -83°; C11-C12-N13-S14 180°; hydrogen bond O5-H···O8 2.08 Å	5.7
4	C1-C2-C3-C4 59°; C2-C3-C4-O5 178°; C3-C4-O5-H30 -176°; C3-C4-S6-C7 51°; C11-C12-N13-S14 168°; hydrogen bond O5-H···O9 2.17 Å	8.0
5	C1-C2-C3-C4 170°; C2-C3-C4-O5 171°; C3-C4-O5-H30 -59°; C3-C4-S6-C7 174°; C11-C12-N13-S14 156°	12.9